# Isomers of C16H23N3O2S (calculated, gas phase, 298.15 K, ±1.3 kJ/mol)

isomer: ΔH relative to the lowest isomer listed (kJ/mol)
- O=C(O[C@@H]1CCC[C@@H]1Cn1ccnn1)[C@@H]1C[C@@H]2CCS[C@@H]2C1: 0.0
- O=C(O[C@@H]1CCC[C@@H]1Cn1ccnn1)[C@@H]1C[C@@H]2CCS[C@H]2C1: 23.6
- O=C(O[C@@H]1CCC[C@@H]1Cn1ccnn1)[C@@H]1C[C@H]2CCS[C@@H]2C1: 28.2
- O=C(O[C@@H]1CCC[C@@H]1Cn1ccnn1)[C@H]1C[C@H]2CCS[C@@H]2C1: 28.6